Geometry, calculated (gas phase, Å, at the energy minimum)

17
C4H8N2O2S
C 0.2633 1.0833 0.2046
H -0.1237 -0.1125 2.7027
C -0.8305 1.9408 0.8125
H -0.1396 -2.3655 -1.5802
H -1.5476 2.3565 0.0800
S -0.7922 -1.2673 0.6932
H 1.1560 -1.2525 2.1733
N 0.3015 -1.7252 -2.2391
N 0.6382 -0.5139 -1.5818
H 0.8804 1.7148 -0.4391
C 0.4245 -0.5171 1.8550
H -1.2459 0.2215 -1.1297
O -0.9282 2.1700 1.9887
C -0.3286 -0.0604 -0.6139
H -0.3669 -1.5067 -2.9653
O 1.1127 0.4997 1.1601
H 1.5263 -0.6653 -1.1208

Structure: NN[C@H]1SCO[C@@H]1C=O

31
C7H14N8OS
C -0.1654 -0.3368 -1.1437
H -1.8604 2.1944 0.8548
H -1.9417 -1.1812 0.6176
H -0.3714 -3.0013 1.9978
C -1.3185 -0.3287 -2.1503
H -1.6755 3.0108 2.3060
C -0.2543 -1.6782 -0.3899
H 1.8223 -0.4156 -1.1472
N -1.2288 -2.7790 1.5102
H 1.9190 0.7804 -3.2726
C 0.4046 1.0105 0.7770
H 3.2197 0.1593 2.1036
S -1.0223 -2.8105 -1.6449
H -1.2064 0.4964 -2.8480
H 0.5171 2.9067 3.5423
H -2.2642 -0.2403 -1.6147
C -0.0457 1.9741 1.6984
N -1.2735 -1.6006 -2.8510
C 2.2799 0.6829 1.9980
N 1.5514 0.3784 0.9109
H 1.6171 1.6556 -1.9214
N 1.0878 -0.2906 -1.8334
O -0.4125 0.7897 -0.2712
N -1.0224 -1.5497 0.8255
N 1.9600 1.5498 2.9388
H 0.7341 -2.0507 -0.1301
N -1.2244 2.6685 1.4744
C 0.7915 2.1918 2.7758
H -1.4252 -3.5300 0.8509
N 1.2452 0.9400 -2.5378
H -0.4372 -1.5962 -3.4260

Structure: NN[C@H]1SNC[C@@]1(NN)Oc1ncncc1N